Reaction energies (computed, isolated molecules, 298.15 K, ±0.04 eV)

{"reaction": "CC(=O)c1ccc2nc(C(N)=O)[nH]c2c1 + NO -> CC(=NO)c1ccc2nc(C(N)=O)[nH]c2c1 + O", "type": "oxime formation", "heat_of_reaction_ev": -0.412, "delta_g_ev": -0.348}
{"reaction": "CC(=O)c1ccc2nc(C(N)=O)[nH]c2c1 + CO -> COC(C)(O)c1ccc2nc(C(N)=O)[nH]c2c1", "type": "addition of methanol to the carbonyl group", "heat_of_reaction_ev": -0.310, "delta_g_ev": 0.267}
{"reaction": "CC(=O)c1ccc2nc(C)[nH]c2c1 + O[N+](=O)[O-] -> CC(=O)c1cc([N+](=O)[O-])c2nc(C)[nH]c2c1 + O", "type": "nitration of the aromatic ring with nitric acid", "heat_of_reaction_ev": -1.115, "delta_g_ev": -1.060}
{"reaction": "CC(=O)c1ccc2nc(C)[nH]c2c1 + ClCl -> CC(=O)c1ccc2nc(C)[nH]c2c1Cl + Cl", "type": "chlorination of the aromatic ring", "heat_of_reaction_ev": -1.090, "delta_g_ev": -1.061}
{"reaction": "CC(=O)c1ccc2nc(CN)[nH]c2c1 + ClCl -> CC(=O)c1cc2[nH]c(CN)nc2cc1Cl + Cl", "type": "chlorination of the aromatic ring", "heat_of_reaction_ev": -1.057, "delta_g_ev": -1.029}
{"reaction": "CC(=O)c1ccc2nc(CN)[nH]c2c1 + O -> CC(O)(O)c1ccc2nc(CN)[nH]c2c1", "type": "hydration of the carbonyl group", "heat_of_reaction_ev": -0.087, "delta_g_ev": 0.424}
{"reaction": "CC(=O)c1ccc2nc(CO)[nH]c2c1 + CN -> CN=C(C)c1ccc2nc(CO)[nH]c2c1 + O", "type": "imine formation with methylamine", "heat_of_reaction_ev": 0.052, "delta_g_ev": 0.103}
{"reaction": "CC(=O)c1ccc2nc(CO)[nH]c2c1 + O[N+](=O)[O-] -> CC(=O)c1cc2[nH]c(CO)nc2cc1[N+](=O)[O-] + O", "type": "nitration of the aromatic ring with nitric acid", "heat_of_reaction_ev": -1.069, "delta_g_ev": -1.003}